**Bonds broken and formed (calculated, gas phase, 298.15 K, bond dissociation enthalpies in kJ/mol, ±3 kJ/mol)**

c1cc2cc3[nH]cnc3cc2cn1 + CCl → C + Clc1nc2cc3cnccc3cc2[nH]1
Broken: H-C in c1cc2cc3[nH]cnc3cc2cn1 483.4, C-Cl in CCl 349.7
Formed: H-C in C 438.0, C-Cl in Clc1nc2cc3cnccc3cc2[nH]1 412.0
ΔH = 833.1 - 850.0 = -16.9 kJ/mol

c1cc2ccc3c(c2nn1)CNCC3 + ClCl → Clc1cnnc2c3c(ccc12)CCNC3 + Cl
Broken: C-H in c1cc2ccc3c(c2nn1)CNCC3 465.4, Cl-Cl in ClCl 242.0
Formed: C-Cl in Clc1cnnc2c3c(ccc12)CCNC3 397.6, H-Cl in Cl 431.1
ΔH = 707.4 - 828.7 = -121.3 kJ/mol